**Proton affinities, calculated (isolated molecules, 298.15 K, machine-learned potential, ±2 kJ/mol)**

C#CC=COCC(=C)C(=C)C

{"ion_formed": "C#CC=C[OH+]CC(=C)C(=C)C", "atom": "O", "proton_affinity_kj_per_mol": 812}

C#CC=COCC(=C)CC(=O)O

{"ion_formed": "C#CC=COCC(=C)CC(O)=[OH+]", "atom": "O", "proton_affinity_kj_per_mol": 870}
{"ion_formed": "C#CC=C[OH+]CC(=C)CC(=O)O", "atom": "O", "proton_affinity_kj_per_mol": 857}

C#CC=COCC(=C)CO

{"ion_formed": "C#CC=COCC(=C)C[OH2+]", "atom": "O", "proton_affinity_kj_per_mol": 857}

C#CC=COCC(=C)S(C)(=O)=O

{"ion_formed": "C#CC=COCC(=C)S(C)(=O)=[OH+]", "atom": "O", "proton_affinity_kj_per_mol": 825}

C#CC=COCC(=C)SC

{"ion_formed": "C#CC=COCC(=C)[SH+]C", "atom": "S", "proton_affinity_kj_per_mol": 841}
{"ion_formed": "C#CC=C[OH+]CC(=C)SC", "atom": "O", "proton_affinity_kj_per_mol": 812}

C#CC=COCC(=C)c1cccs1

{"ion_formed": "C#CC=C[OH+]CC(=C)c1cccs1", "atom": "O", "proton_affinity_kj_per_mol": 815}